## Reaction thermochemistry (calculated, isolated molecules, 298.15 K, ±2 to 5 kJ/mol)

reaction                                                                                         type                                             reaction enthalpy (kJ/mol)  Gibbs energy of reaction (kJ/mol)
COCC=C(C)c1ccc(OC)cc1 + O[N+](=O)[O-] = COCC=C(C)c1ccc(OC)cc1[N+](=O)[O-] + O                    nitration of the aromatic ring with nitric acid  -114.0                      -109.3
COc1ccc(C(C)=CCC(C)=O)cc1 + ClCl = COc1ccc(C(C)=CCC(=O)CCl)cc1 + Cl                              chlorination of a saturated carbon               -106.3                      -101.2
COc1ccc(C(C)=CO)cc1 + O = COc1ccc(C(C)C(O)O)cc1                                                  addition of water to the C=C bond                -55.5                       -6.8
COc1ccc(C(C)=Cc2ccc(Cl)cc2)cc1 + O[N+](=O)[O-] = COc1ccc(C(C)=Cc2ccc(Cl)cc2)cc1[N+](=O)[O-] + O  nitration of the aromatic ring with nitric acid  -102.4                      -95.4
COc1ccc(C(C)=Cc2ccco2)cc1 + BrBr = COc1ccc(C(C)(Br)C(Br)c2ccco2)cc1                              addition of bromine to the C=C bond              -88.5                       -36.9
CSC(C)=Cc1ccco1 + O[N+](=O)[O-] = CSC(C)=Cc1cc([N+](=O)[O-])co1 + O                              nitration of the aromatic ring with nitric acid  -114.2                      -107.7
C#CC=C(C)O + ClCl = C#CC=C(O)CCl + Cl                                                            chlorination of a saturated carbon               -103.3                      -101.7
C#CC=C(O)CCCl + O = C#CCC(O)(O)CCCl                                                              addition of water to the C=C bond                -42.9                       7.2